Computed proton affinities (gas phase, 298.15 K, ±0.02 eV):

O=C(O)COC(=O)OCC1CC1

| ion formed | atom | proton affinity (eV) |
| --- | --- | --- |
| O=C(O)COC(=[OH+])OCC1CC1 | O | 8.810 |
| O=C(O)COC(=O)[OH+]CC1CC1 | O | 8.003 |
| O=C(O)C[OH+]C(=O)OCC1CC1 | O | 7.994 |

O=C(O)COC(=O)OCCl

| ion formed | atom | proton affinity (eV) |
| --- | --- | --- |
| O=C(O)COC(=[OH+])OCCl | O | 8.489 |
| O=C(O)C[OH+]C(=O)OCCl | O | 7.674 |

O=C(O)COC(=O)OCc1ccc([N+](=O)[O-])cc1

| ion formed | atom | proton affinity (eV) |
| --- | --- | --- |
| O=C(O)COC(=[OH+])OCc1ccc([N+](=O)[O-])cc1 | O | 8.581 |
| O=C(O)C[OH+]C(=O)OCc1ccc([N+](=O)[O-])cc1 | O | 7.751 |
| O=C(O)COC(=O)[OH+]Cc1ccc([N+](=O)[O-])cc1 | O | 7.671 |

O=C(OCBr)OCOc1ccccc1

| ion formed | atom | proton affinity (eV) |
| --- | --- | --- |
| [OH+]=C(OCBr)OCOc1ccccc1 | O | 8.532 |
| O=C(OCBr)OC[OH+]c1ccccc1 | O | 8.259 |
| O=C(OCOc1ccccc1)[OH+]CBr | O | 7.514 |

O=C(OCBr)OCc1ccco1

| ion formed | atom | proton affinity (eV) |
| --- | --- | --- |
| [OH+]=C(OCBr)OCc1ccco1 | O | 8.599 |
| O=C(OCc1ccco1)[OH+]CBr | O | 7.594 |

O=C(OCCCO)OC[N+](=O)[O-]

| ion formed | atom | proton affinity (eV) |
| --- | --- | --- |
| O=C(OCCC[OH2+])OC[N+](=O)[O-] | O | 8.841 |
| O=[N+]([O-])COC(=[OH+])OCCCO | O | 8.808 |

O=C(OCCCl)OCC(F)(F)F

| ion formed | atom | proton affinity (eV) |
| --- | --- | --- |
| [OH+]=C(OCCCl)OCC(F)(F)F | O | 8.298 |
| O=C(OCC(F)(F)F)[OH+]CCCl | O | 7.500 |
| O=C(OCCCl)[OH+]CC(F)(F)F | O | 7.315 |

O=C(OCCF)OCC(F)(F)F

| ion formed | atom | proton affinity (eV) |
| --- | --- | --- |
| [OH+]=C(OCCF)OCC(F)(F)F | O | 8.306 |
| O=C(OCC(F)(F)F)[OH+]CCF | O | 7.416 |
| O=C(OCCF)[OH+]CC(F)(F)F | O | 7.283 |